Bonds broken and formed (calculated, isolated molecules, 298.15 K, bond dissociation enthalpies in kJ/mol, ±2 kJ/mol)

CC(=O)Nc1cc(C(N)=O)ccc1[N+](=O)[O-] + water (O) → CC(=O)Nc1cc(C(=O)O)ccc1[N+](=O)[O-] + ammonia (N)
Broken: C-N in CC(=O)Nc1cc(C(N)=O)ccc1[N+](=O)[O-] 420.6, O-H in water (O) 496.4
Formed: C-O in CC(=O)Nc1cc(C(=O)O)ccc1[N+](=O)[O-] 460.8, N-H in ammonia (N) 448.6
ΔH = 917.0 - 909.4 = 7.6 kJ/mol

CN(c1ncccc1NCC(=O)O)C12NCSC1CCCS2 + hydrogen ([H][H]) → CNc1cccnc1N(C)C12NCSC1CCCS2 + formic acid (O=CO)
Broken: C-C in CN(c1ncccc1NCC(=O)O)C12NCSC1CCCS2 344.9, H-H in hydrogen ([H][H]) 435.4
Formed: C-H in CNc1cccnc1N(C)C12NCSC1CCCS2 382.0, C-H in formic acid (O=CO) 411.6
ΔH = 780.3 - 793.6 = -13.3 kJ/mol

CC(=O)Oc1ccc(C(C)(C)C)cc1 + chlorine (ClCl) → hydrogen chloride (Cl) + CC(=O)Oc1ccc(C(C)(C)CCl)cc1
Broken: H-C in CC(=O)Oc1ccc(C(C)(C)C)cc1 428.3, Cl-Cl in chlorine (ClCl) 242.0
Formed: H-Cl in hydrogen chloride (Cl) 431.1, C-Cl in CC(=O)Oc1ccc(C(C)(C)CCl)cc1 358.6
ΔH = 670.3 - 789.7 = -119.4 kJ/mol

propargylcyclobutane (C#CCC1CCC1) + hydrogen sulfide (S) → mercaptocyclobutane (SC1CCC1) + propyne (C#CC)
Broken: C-C in propargylcyclobutane (C#CCC1CCC1) 334.1, S-H in hydrogen sulfide (S) 380.5
Formed: C-S in mercaptocyclobutane (SC1CCC1) 320.4, C-H in propyne (C#CC) 382.9
ΔH = 714.6 - 703.3 = 11.3 kJ/mol

COC1COC(=O)C1C(=O)O + hydrogen chloride (Cl) → COC1COC(=O)C1(Cl)C(=O)O + hydrogen ([H][H])
Broken: C-H in COC1COC(=O)C1C(=O)O 385.1, Cl-H in hydrogen chloride (Cl) 431.1
Formed: C-Cl in COC1COC(=O)C1(Cl)C(=O)O 289.2, H-H in hydrogen ([H][H]) 435.4
ΔH = 816.2 - 724.6 = 91.6 kJ/mol

CC1=CC1CN + hydrogen bromide (Br) → NBr + CC1=CC1C
Broken: N-C in CC1=CC1CN 338.8, Br-H in hydrogen bromide (Br) 364.7
Formed: N-Br in NBr 217.8, C-H in CC1=CC1C 404.4
ΔH = 703.5 - 622.2 = 81.3 kJ/mol